# Ladder of single atoms of Cl, Na and O, NaCl7O8, calculated

Start (Å):
Cl -0.05 1.92 -0.00
Cl 0.01 4.04 0.04
Cl 0.07 6.04 0.04
Cl 0.02 8.07 0.09
Cl -0.13 9.88 0.01
Cl -0.05 12.09 0.02
O 4.10 0.06 0.10
O 4.27 1.92 0.05
O 4.06 3.93 0.01
O 4.22 6.10 0.04
O 4.15 8.13 0.02
O 4.26 10.11 -0.09
O 4.31 12.03 -0.05
Na 2.04 2.32 0.03
Cl 2.00 6.28 -0.01
O 2.01 10.29 -0.02

Relaxed: NaCl2O3, 2 Cl2 (chlorine), ClO and 2 O2 (oxygen)
Energy released: 2041 kJ/mol, ±2%

Relaxed positions (Å):
Cl (0.30, -0.00, -0.09); Cl (-0.23, 2.54, -0.09); Cl (0.11, 6.00, 0.02); Cl (0.78, 9.30, 0.41); Cl (-1.43, 12.36, -0.15); Cl (0.00, 13.68, 0.20); O (3.76, -1.33, 0.00); O (3.97, -0.14, 0.03); O (3.82, 3.64, -0.21); O (5.01, 7.00, -0.05); O (4.98, 8.21, -0.01); O (4.44, 11.22, -0.20); O (4.01, 12.35, -0.19); Na (2.16, 1.71, -0.01); Cl (2.10, 5.96, -0.03); O (1.48, 10.69, 0.63)

Heated to 2200 K, 1.5 ps at each temperature: NaCl2, 2 Cl2 (chlorine), ClO, 3 O2 (oxygen) and O

# Spring of single atoms of S, S25

Start (Å):
S (3.47, 0.01, -0.06); S (2.54, 1.99, 0.35); S (0.93, 3.28, 0.87); S (-1.27, 3.15, 1.46); S (-2.89, 1.79, 1.79); S (-3.38, -0.32, 2.19); S (-2.56, -2.17, 2.72); S (-0.60, -3.40, 3.19); S (1.38, -3.07, 3.70); S (3.06, -1.60, 4.21); S (3.31, 0.59, 4.47); S (2.37, 2.47, 5.01); S (0.21, 3.33, 5.51); S (-1.73, 2.81, 5.98); S (-3.19, 1.18, 6.35); S (-3.27, -0.88, 6.77); S (-2.09, -2.77, 7.27); S (-0.03, -3.35, 7.67); S (2.00, -2.72, 8.17); S (3.17, -1.03, 8.62); S (3.13, 1.16, 9.06); S (1.86, 2.87, 9.47); S (-0.22, 3.27, 10.09); S (-2.30, 2.67, 10.41); S (-3.38, 0.62, 11.00)

Relaxed: S11, S9 and S5
Energy released: 472 kcal/mol, ±2%

Relaxed positions (Å):
S (1.71, -1.04, 0.93); S (0.71, 0.48, 1.56); S (-0.85, 0.81, 0.15); S (-1.92, 2.15, 1.22); S (-3.38, 1.07, 2.21); S (-2.36, -0.17, 3.48); S (-1.37, 1.03, 4.81); S (0.47, -2.23, 4.06); S (2.46, -2.45, 4.56); S (2.90, -0.84, 5.72); S (3.10, 0.70, 4.28); S (2.04, 2.19, 4.91); S (-0.64, 3.91, 6.66); S (-2.32, 4.71, 6.21); S (-3.72, 3.08, 5.73); S (-2.72, 1.46, 6.32); S (-0.56, -2.38, 5.84); S (-0.62, -4.33, 6.33); S (1.13, -4.58, 7.61); S (1.73, -2.87, 8.21); S (2.26, 0.85, 8.85); S (2.12, 2.90, 8.70); S (0.66, 3.25, 10.06); S (-0.64, 1.56, 9.69); S (0.31, 0.64, 8.17)

Heated to 2200 K, 1.5 ps at each temperature: S4, 3 S3 and 6 S2

# Table of single atoms of H, Na and O, Na16H2O4

Start (Å):
Na -3.22 -2.29 -0.00
Na -1.66 -2.18 -0.03
Na -0.22 -2.18 0.06
Na 1.37 -2.15 0.03
Na 2.97 -2.22 0.01
Na 3.33 -0.98 0.01
Na 3.29 0.65 0.03
Na 3.31 2.09 -0.00
Na 1.65 2.18 -0.09
Na 0.17 2.10 0.04
Na -1.29 2.09 0.03
Na -2.82 2.18 0.03
Na -3.13 0.88 0.13
Na -3.20 -0.59 0.03
O -3.14 -2.16 -1.53
O -3.21 -2.17 -3.24
H -3.26 2.27 -1.61
H -3.07 2.13 -3.23
Na 3.23 -2.13 -1.56
Na 3.23 -2.17 -3.15
O 3.29 2.17 -1.57
O 3.22 2.23 -3.37

Relaxed: Na16O4 and H2 (hydrogen)
Energy released: 2211 kcal/mol, ±2%

Relaxed positions (Å):
Na -3.97 -4.67 1.03
Na -1.06 -4.15 -1.23
Na -0.63 -2.36 1.42
Na 1.18 -1.25 -1.02
Na 2.36 -4.39 -0.14
Na 3.76 -1.39 1.31
Na 3.49 1.37 -1.82
Na 4.59 3.94 0.34
Na 1.31 3.92 -1.35
Na 1.63 1.49 1.00
Na -1.43 1.29 -0.92
Na -2.00 4.63 -0.39
Na -4.47 1.26 0.72
Na -3.34 -1.69 -0.50
O -2.33 -3.44 0.54
O -3.17 -3.86 -0.72
H -3.68 3.03 -4.41
H -4.00 2.94 -5.08
Na 4.49 -2.15 -2.02
Na 1.76 -1.15 -4.14
O 2.87 2.82 -0.19
O 3.48 3.56 -1.42

Heated to 2200 K, 1.5 ps at each temperature: Na15O4, H2 (hydrogen) and Na

# Wheel of single atoms of Cl and Na, Na13Cl13

Start (Å):
Na 6.17 2.27 0.02
Cl 4.91 4.13 0.03
Na 3.38 5.88 0.03
Cl 1.13 6.43 -0.08
Na -1.08 6.42 0.01
Cl -3.37 5.88 0.17
Na -5.08 4.20 -0.04
Cl -6.12 2.27 -0.04
Na -6.78 0.02 0.01
Cl -6.05 -2.29 -0.03
Na -5.04 -4.15 0.03
Cl -3.33 -5.82 0.03
Na -1.16 -6.47 0.06
Cl 1.06 -6.42 -0.02
Na 3.43 -5.92 0.01
Cl 4.95 -4.19 0.02
Na 6.18 -2.21 -0.00
Cl -4.45 -0.00 -0.01
Na -2.34 0.03 -0.05
Cl 0.01 0.07 0.03
Na 2.25 0.05 0.00
Cl 4.55 0.06 -0.12
Na -0.02 -4.54 -0.01
Cl -0.05 -2.27 -0.04
Na -0.03 2.20 -0.01
Cl -0.02 4.47 -0.02

Relaxed: Na13Cl13
Energy released: 1686 kJ/mol, ±2%